Isomers (calculated, gas phase, 298.15 K)

**C17H28N2O (±1.3 kJ/mol)**

| isomer | enthalpy above the lowest of these (kJ/mol) |
| --- | --- |
| C(=N/[C@@]12CCCC[C@@H]1NCOC2)/[C@H]1CC[C@H]2CC[C@@H]2C1 | 20.4 |
| C(=N/[C@@]12CCCC[C@@H]1NCOC2)/[C@@H]1CC[C@@H]2CC[C@H]2C1 | 20.2 |
| C(=N/[C@@]12CCCC[C@@H]1NCOC2)/[C@H]1CC[C@@H]2CC[C@@H]2C1 | 0.0 |
| C(=N/[C@@]12CCCC[C@@H]1NCOC2)/[C@H]1CC[C@H]2CC[C@H]2C1 | 0.0 |

**C9H5NO4 (±3 kJ/mol)**

| isomer | enthalpy above the lowest of these (kJ/mol) |
| --- | --- |
| O=Cc1ccc2cc([N+](=O)[O-])oc2c1 | 19.7 |
| O=c1cc([N+](=O)[O-])oc2ccccc12 | 0.4 |
| O=Cc1cc2ccc([N+](=O)[O-])cc2o1 | 0.0 |

**C8H14O2 (±1.9 kJ/mol)**

| isomer | enthalpy above the lowest of these (kJ/mol) |
| --- | --- |
| CO[C@H]1CC[C@H](C=O)CC1 | 98.3 |
| C=CCCCCC(=O)OC | 84.9 |
| CC[C@@H]1C[C@@H](C(C)=O)CO1 | 72.6 |
| CC(=O)[C@@H]1C[C@H](C)CCO1 | 58.9 |
| C/C(=C\C(C)(C)C)C(=O)O | 20.7 |
| methoxycarbonylcyclohexane, COC(=O)C1CCCCC1 | 0.0 |

**C12H22F3N3O (±1.2 kJ/mol)**

| isomer | enthalpy above the lowest of these (kJ/mol) |
| --- | --- |
| CO[C@@H](NN)C(C)(C)N1CC[C@@H](/C=C\C(F)(F)F)C1 | 8.4 |
| CO[C@@H](NN)C(C)(C)N1CC[C@H](/C=C\C(F)(F)F)C1 | 8.4 |
| CO[C@@H](NN)C(C)(C)N1CC[C@@H](/C=C/C(F)(F)F)C1 | 5.4 |
| CO[C@@H](NN)C(C)(C)N1CC[C@H](/C=C/C(F)(F)F)C1 | 0.0 |